Reaction enthalpies from bond strengths (calculated, isolated molecules, 298.15 K, bond dissociation enthalpies in kcal/mol, ±0.4 kcal/mol)

CC(C)C=CO + hydrogen chloride (Cl) → CC(C)Cl + vinyl alcohol (C=CO): ΔH 4.5 kcal/mol
  broken: C-C in CC(C)C=CO 99.9, Cl-H in hydrogen chloride (Cl) 103.0
  formed: C-Cl in CC(C)Cl 85.3, C-H in vinyl alcohol (C=CO) 113.1

O=CC(=O)C=O + methane (C) → CC(=O)C(=O)C=O + hydrogen ([H][H]): ΔH 3.4 kcal/mol
  broken: C-H in O=CC(=O)C=O 79.2, C-H in methane (C) 104.7
  formed: C-C in CC(=O)C(=O)C=O 76.4, H-H in hydrogen ([H][H]) 104.1